# Vibrations, computed (isolated molecules, harmonic)

## CC(=O)[C@H]1CC[C@]2(/C=N\c3nnn[nH]3)CCCC[C@H]2O1, C13H19N5O2

Harmonic vibrations (cm^-1): 25, 30, 41, 61, 107, 123, 129, 156, 158, 169, 196, 262, 266, 290, 306, 325, 361, 369, 418, 425, 454, 484, 507, 522, 558, 576, 592, 599, 619, 661, 685, 724, 749, 803, 818, 820, 860, 874, 892, 910, 939, 953, 981, 985, 1003, 1008, 1016, 1037, 1063, 1066, 1075, 1081, 1106, 1114, 1116, 1137, 1142, 1165, 1180, 1184, 1223, 1253, 1263, 1267, 1273, 1294, 1306, 1332, 1344, 1348, 1352, 1361, 1374, 1377, 1383, 1388, 1396, 1402, 1418, 1432, 1448, 1467, 1476, 1490, 1494, 1495, 1500, 1506, 1513, 1564, 1715, 1776, 2959, 3002, 3018, 3020, 3026, 3030, 3035, 3037, 3050, 3084, 3088, 3094, 3107, 3118, 3121, 3122, 3126, 3169, 3669
Zero-point energy: 857.6 kJ/mol
Entropy at 298.15 K (vibrations below 60 cm^-1 counted as 60): 562.6 J/(mol K)
Rotational constants (GHz): 0.596, 0.222, 0.186

## C#CC/C=C/C=C/C=C/[SiH3], C9H12Si

Harmonic vibrations (cm^-1): 47, 51, 64, 107, 118, 162, 188, 195, 268, 279, 318, 321, 360, 468, 496, 642, 644, 646, 657, 682, 768, 818, 825, 886, 894, 948, 953, 958, 964, 976, 1003, 1036, 1047, 1147, 1166, 1204, 1238, 1263, 1315, 1327, 1334, 1343, 1374, 1471, 1610, 1666, 1700, 2180, 2242, 2246, 2251, 3030, 3059, 3118, 3129, 3142, 3149, 3152, 3163, 3463
Zero-point energy: 450.2 kJ/mol
Entropy at 298.15 K (vibrations below 60 cm^-1 counted as 60): 464.8 J/(mol K)
Rotational constants (GHz): 4.405, 0.271, 0.256